**Calculated bond strengths (gas phase, 298.15 K, ±0.02 eV)**

O=[N+]([O-])c1ccc(P(=O)(O)O)cc1:

bond: radicals formed; bond dissociation enthalpy (eV)
- C-N: O=[N+][O-] + O=P(O)(O)c1cc[c]cc1; 3.131
- C-P: O=[N+]([O-])c1cc[c]cc1 + O=[P](O)O; 4.424
- C-H: O=[N+]([O-])c1c[c]c(P(=O)(O)O)cc1 + hydrogen atom, [H]; 5.002
- O-H: [O]P(=O)(O)c1ccc([N+](=O)[O-])cc1 + hydrogen atom, [H]; 5.004
- C-H: O=[N+]([O-])c1[c]cc(P(=O)(O)O)cc1 + hydrogen atom, [H]; 5.022
- O-P: O=[N+]([O-])c1ccc([P](=O)O)cc1 + hydroxyl radical, [OH]; 5.216

OCCc1ccc(Cl)cc1:

- C-C: [CH2]O + [CH2]c1ccc(Cl)cc1; 3.261
- C-H: OC[CH]c1ccc(Cl)cc1 + hydrogen atom, [H]; 3.882
- C-H: O[CH]Cc1ccc(Cl)cc1 + hydrogen atom, [H]; 4.139
- C-O: hydroxyl radical, [OH] + [CH2]Cc1ccc(Cl)cc1; 4.140
- C-Cl: OCCc1cc[c]cc1 + chlorine atom, [Cl]; 4.209
- C-C: [CH2]CO + Clc1cc[c]cc1; 4.536
- O-H: [O]CCc1ccc(Cl)cc1 + hydrogen atom, [H]; 4.590
- C-H: OCCc1[c]cc(Cl)cc1 + hydrogen atom, [H]; 4.889
- C-H: OCCc1c[c]c(Cl)cc1 + hydrogen atom, [H]; 4.962

OCc1ccc(-c2ccc(Cl)cc2)cc1:

- C-O: hydroxyl radical, [OH] + [CH2]c1ccc(-c2ccc(Cl)cc2)cc1; 3.461
- C-H: O[CH]c1ccc(-c2ccc(Cl)cc2)cc1 + hydrogen atom, [H]; 3.541
- C-Cl: OCc1ccc(-c2cc[c]cc2)cc1 + chlorine atom, [Cl]; 4.182
- C-C: [CH2]O + Clc1ccc(-c2cc[c]cc2)cc1; 4.281
- O-H: [O]Cc1ccc(-c2ccc(Cl)cc2)cc1 + hydrogen atom, [H]; 4.524
- C-H: OCc1c[c]c(-c2ccc(Cl)cc2)cc1 + hydrogen atom, [H]; 4.841
- C-H: OCc1ccc(-c2[c]cc(Cl)cc2)cc1 + hydrogen atom, [H]; 4.854
- C-H: OCc1[c]cc(-c2ccc(Cl)cc2)cc1 + hydrogen atom, [H]; 4.874
- C-H: OCc1ccc(-c2c[c]c(Cl)cc2)cc1 + hydrogen atom, [H]; 4.956
- C-C: OCc1cc[c]cc1 + Clc1cc[c]cc1; 5.124

OCc1ccc(C2CCC2)cc1:

- C-O: hydroxyl radical, [OH] + [CH2]c1ccc(C2CCC2)cc1; 3.515
- C-H: O[CH]c1ccc(C2CCC2)cc1 + hydrogen atom, [H]; 3.612
- C-H: OCc1ccc([C]2CCC2)cc1 + hydrogen atom, [H]; 3.728
- C-C: [CH2]O + [c]1ccc(C2CCC2)cc1; 4.310
- C-H: OCc1ccc(C2C[CH]C2)cc1 + hydrogen atom, [H]; 4.344
- C-H: OCc1ccc(C2[CH]CC2)cc1 + hydrogen atom, [H]; 4.352
- C-C: OCc1cc[c]cc1 + [CH]1CCC1; 4.511
- O-H: [O]Cc1ccc(C2CCC2)cc1 + hydrogen atom, [H]; 4.559
- C-H: OCc1c[c]c(C2CCC2)cc1 + hydrogen atom, [H]; 4.852
- C-H: OCc1[c]cc(C2CCC2)cc1 + hydrogen atom, [H]; 4.880

OCc1ccc(Cl)cc1:

- C-O: hydroxyl radical, [OH] + [CH2]c1ccc(Cl)cc1; 3.484
- C-H: O[CH]c1ccc(Cl)cc1 + hydrogen atom, [H]; 3.566
- C-Cl: OCc1cc[c]cc1 + chlorine atom, [Cl]; 4.181
- C-C: [CH2]O + Clc1cc[c]cc1; 4.295
- O-H: [O]Cc1ccc(Cl)cc1 + hydrogen atom, [H]; 4.532
- C-H: OCc1[c]cc(Cl)cc1 + hydrogen atom, [H]; 4.865
- C-H: OCc1c[c]c(Cl)cc1 + hydrogen atom, [H]; 4.954

OCc1ccc(F)cc1:

- C-O: hydroxyl radical, [OH] + [CH2]c1ccc(F)cc1; 3.496
- C-H: O[CH]c1ccc(F)cc1 + hydrogen atom, [H]; 3.589
- C-C: [CH2]O + Fc1cc[c]cc1; 4.293
- O-H: [O]Cc1ccc(F)cc1 + hydrogen atom, [H]; 4.530
- C-H: OCc1[c]cc(F)cc1 + hydrogen atom, [H]; 4.862
- C-H: OCc1c[c]c(F)cc1 + hydrogen atom, [H]; 4.963
- C-F: OCc1cc[c]cc1 + fluorine atom, [F]; 5.455

OOc1ccc(Cc2ccccc2)cc1:

- O-O: hydroxyl radical, [OH] + [O]c1ccc(Cc2ccccc2)cc1; 0.925
- C-H: OOc1ccc([CH]c2ccccc2)cc1 + hydrogen atom, [H]; 3.587
- C-O: [O]O + [c]1ccc(Cc2ccccc2)cc1; 3.615
- O-H: [O]Oc1ccc(Cc2ccccc2)cc1 + hydrogen atom, [H]; 3.713
- C-C: [CH2]c1ccc(OO)cc1 + phenyl radical, [c]1ccccc1; 3.911
- C-C: OOc1cc[c]cc1 + benzyl radical, [CH2]c1ccccc1; 3.962
- C-H: OOc1ccc(Cc2c[c]ccc2)cc1 + hydrogen atom, [H]; 4.873
- C-H: OOc1ccc(Cc2[c]cccc2)cc1 + hydrogen atom, [H]; 4.880
- C-H: OOc1c[c]c(Cc2ccccc2)cc1 + hydrogen atom, [H]; 4.881
- C-H: OOc1ccc(Cc2cc[c]cc2)cc1 + hydrogen atom, [H]; 4.895
- C-H: OOc1[c]cc(Cc2ccccc2)cc1 + hydrogen atom, [H]; 4.964

OOc1ccc(F)cc1:

- O-O: hydroxyl radical, [OH] + [O]c1ccc(F)cc1; 0.920
- C-O: [O]O + Fc1cc[c]cc1; 3.602
- O-H: [O]Oc1ccc(F)cc1 + hydrogen atom, [H]; 3.721
- C-H: OOc1[c]cc(F)cc1 + hydrogen atom, [H]; 4.971
- C-H: OOc1c[c]c(F)cc1 + hydrogen atom, [H]; 4.995
- C-F: OOc1cc[c]cc1 + fluorine atom, [F]; 5.481